Calculated geometry of O=[N+]([O-])c1ccc(/C=C(\O)CCCO)cc1, C11H13NO4 (gas phase, Å, at the energy minimum)

Rotational constants (GHz): 1.641, 0.189, 0.176

29
O=[N+]([O-])c1ccc(/C=C(\O)CCCO)cc1
O -3.722 -4.517 1.844
N -2.645 -4.074 2.220
O -2.068 -4.429 3.239
C -2.004 -3.050 1.395
C -2.635 -2.626 0.235
C -2.016 -1.657 -0.535
C -0.779 -1.101 -0.169
C -0.212 -0.081 -1.042
C 0.931 0.618 -0.904
O 1.769 0.414 0.144
C 1.360 1.667 -1.887
C 1.136 3.108 -1.405
C 1.680 3.388 -0.020
O 3.023 2.887 0.041
C -0.172 -1.560 1.011
C -0.781 -2.531 1.792
H -3.586 -3.053 -0.044
H -2.497 -1.317 -1.442
H -0.790 0.151 -1.927
H 2.464 1.091 0.119
H 0.818 1.522 -2.819
H 2.420 1.523 -2.103
H 1.603 3.786 -2.121
H 0.067 3.326 -1.393
H 1.671 4.461 0.178
H 1.070 2.890 0.737
H 3.436 3.211 0.843
H 0.780 -1.156 1.313
H -0.322 -2.890 2.699